# Electron affinities of radicals (computed, isolated molecules, 298.15 K, ±1.7 kJ/mol)

radical,anion,electron affinity (kJ/mol)
C[C]1CC1=O,C[C-]1CC1=O,171.2